Computed conformers (gas phase, atoms numbered as in the SMILES, hydrogens last, machine-learned potential, ±0.4 kJ/mol):

O=C(NCCc1ncns1)N[C@H]1OCC[C@H]2NCNC[C@H]21

conformer: shape | relative energy (kJ/mol)
1: O1-C2-N3-C4 -13°; C2-N3-C4-C5 -74°; N3-C4-C5-C6 -67°; C4-C5-C6-N7 29°; O1-C2-N11-C12 -162°; N11 on C12 equatorial; N17 on C16 equatorial; C20 on C21 axial; C15 on C16 axial; C12 on C21 equatorial; hydrogen bond N3-H···N7 2.28 Å | 0.00
2: O1-C2-N3-C4 -9°; C2-N3-C4-C5 -71°; N3-C4-C5-C6 180°; C4-C5-C6-N7 70°; O1-C2-N11-C12 -7°; N11 on C12 equatorial; N17 on C16 equatorial; C20 on C21 axial; C15 on C16 axial; C12 on C21 equatorial | 1.93
3: O1-C2-N3-C4 10°; C2-N3-C4-C5 -80°; N3-C4-C5-C6 -176°; C4-C5-C6-N7 58°; O1-C2-N11-C12 13°; N11 on C12 equatorial; N17 on C16 equatorial; C20 on C21 axial; C15 on C16 axial; C12 on C21 equatorial | 1.97
4: O1-C2-N3-C4 -9°; C2-N3-C4-C5 130°; N3-C4-C5-C6 -64°; C4-C5-C6-N7 -131°; O1-C2-N11-C12 20°; N11 on C12 equatorial; N17 on C16 equatorial; C20 on C21 axial; C15 on C16 axial; C12 on C21 equatorial | 2.40
5: O1-C2-N3-C4 164°; C2-N3-C4-C5 -67°; N3-C4-C5-C6 173°; C4-C5-C6-N7 -52°; O1-C2-N11-C12 12°; N11 on C12 equatorial; N17 on C16 equatorial; C20 on C21 axial; C15 on C16 axial; C12 on C21 equatorial | 7.80

O=C(NCCc1ncns1)N[C@H]1OCC[C@@H]2NCNC[C@H]12

1: O1-C2-N3-C4 -7°; C2-N3-C4-C5 -71°; N3-C4-C5-C6 -56°; C4-C5-C6-N7 -65°; O1-C2-N11-C12 149°; hydrogen bond N3-H···O13 2.11 Å | 0.00
2: O1-C2-N3-C4 5°; C2-N3-C4-C5 74°; N3-C4-C5-C6 179°; C4-C5-C6-N7 -69°; O1-C2-N11-C12 159°; hydrogen bond N3-H···O13 2.13 Å | 6.27
3: O1-C2-N3-C4 14°; C2-N3-C4-C5 113°; N3-C4-C5-C6 -53°; C4-C5-C6-N7 126°; O1-C2-N11-C12 165°; hydrogen bond N3-H···O13 2.03 Å | 8.63
4: O1-C2-N3-C4 -11°; C2-N3-C4-C5 -76°; N3-C4-C5-C6 -67°; C4-C5-C6-N7 31°; O1-C2-N11-C12 -11°; hydrogen bond N3-H···N7 2.29 Å | 13.13
5: O1-C2-N3-C4 9°; C2-N3-C4-C5 -79°; N3-C4-C5-C6 -179°; C4-C5-C6-N7 63°; O1-C2-N11-C12 14°; hydrogen bond N17-H···O13 2.27 Å | 27.77

O=CCC(=O)OCCC(=O)O

1: O1-C2-C3-C4 -1°; C2-C3-C4-O5 -97°; C3-C4-O6-C7 -174°; C4-O6-C7-C8 77°; O6-C7-C8-C9 173° | 0.00
2: O1-C2-C3-C4 136°; C2-C3-C4-O5 8°; C3-C4-O6-C7 -177°; C4-O6-C7-C8 172°; O6-C7-C8-C9 -69° | 0.72
3: O1-C2-C3-C4 129°; C2-C3-C4-O5 -127°; C3-C4-O6-C7 -178°; C4-O6-C7-C8 78°; O6-C7-C8-C9 65° | 1.76
4: O1-C2-C3-C4 137°; C2-C3-C4-O5 12°; C3-C4-O6-C7 180°; C4-O6-C7-C8 80°; O6-C7-C8-C9 68° | 1.87
5: O1-C2-C3-C4 -138°; C2-C3-C4-O5 -9°; C3-C4-O6-C7 -179°; C4-O6-C7-C8 -79°; O6-C7-C8-C9 -174° | 2.09

CS(=O)(=O)COS(=O)(=O)O

1: C1-S2-C5-O6 59°; S2-C5-O6-S7 90°; C5-O6-S7-O8 155°; O6-S7-O10-H16 60°; hydrogen bond O10-H···O4 1.75 Å | 0.00
2: C1-S2-C5-O6 115°; S2-C5-O6-S7 -72°; C5-O6-S7-O8 -8°; O6-S7-O10-H16 -54°; hydrogen bond O10-H···O4 1.75 Å | 5.84
3: C1-S2-C5-O6 64°; S2-C5-O6-S7 108°; C5-O6-S7-O8 -167°; O6-S7-O10-H16 -37°; hydrogen bond O10-H···O4 1.79 Å | 9.41
4: C1-S2-C5-O6 47°; S2-C5-O6-S7 62°; C5-O6-S7-O8 -94°; O6-S7-O10-H16 -76°; hydrogen bond O10-H···O4 1.75 Å | 14.82

CS[C@H]1CC[C@@]2(N(C)c3nnn[nH]3)CNCC[C@H]2C1

1: C1-S2-C3-C4 180°; C5-C6-N7-C8 -49°; C6-N7-C9-N10 -120°; hydrogen bond N13-H···N15 2.00 Å | 0.00
2: C1-S2-C3-C4 163°; C5-C6-N7-C8 49°; C6-N7-C9-N10 156°; hydrogen bond N13-H···N15 1.85 Å | 5.71
3: C1-S2-C3-C4 71°; C5-C6-N7-C8 -55°; C6-N7-C9-N10 -118°; hydrogen bond N13-H···N15 1.92 Å | 10.81
4: C1-S2-C3-C4 -69°; C5-C6-N7-C8 50°; C6-N7-C9-N10 156°; hydrogen bond N13-H···N15 1.85 Å | 11.02

Nc1[nH]nnc1C(=O)N[C@H]1CC[C@H]2O[C@H]21

1: H16-N1-C2-N3 -42°; N5-C6-C7-O8 179°; C6-C7-N9-C10 -176°; C7-N9-C10-C11 103°; hydrogen bond N1-H···O8 2.17 Å | 0.00
2: H16-N1-C2-N3 173°; N5-C6-C7-O8 -179°; C6-C7-N9-C10 176°; C7-N9-C10-C11 157°; hydrogen bond N1-H···O8 2.18 Å | 0.37
3: H16-N1-C2-N3 40°; N5-C6-C7-O8 179°; C6-C7-N9-C10 8°; C7-N9-C10-C11 83°; hydrogen bond N1-H···O8 2.03 Å | 15.90
4: H16-N1-C2-N3 -174°; N5-C6-C7-O8 179°; C6-C7-N9-C10 -179°; C7-N9-C10-C11 -52°; hydrogen bond N1-H···O8 2.17 Å | 20.72